Calculated geometry (gas phase, Å, at the energy minimum)

C/C(=C\CC#N)C(=O)O, C6H7NO2

16
C/C(=C\CC#N)C(=O)O C6H7NO2
C 1.595 0.815 -0.025
C 0.225 0.397 -0.458
C -0.515 -0.595 0.053
C -0.105 -1.512 1.170
C -1.091 -1.496 2.254
N -1.876 -1.476 3.101
C -0.327 1.210 -1.576
O 0.268 2.128 -2.083
O -1.557 0.836 -1.982
H 1.581 1.850 0.313
H 1.983 0.192 0.775
H 2.284 0.771 -0.867
H -1.497 -0.773 -0.362
H -0.039 -2.537 0.800
H 0.865 -1.252 1.584
H -1.793 1.442 -2.695

Rotational constants (GHz): 3.330, 0.819, 0.705

NC[C@@H](OC(F)(F)F)C(=O)O, C4H6F3NO3

17
NC[C@@H](OC(F)(F)F)C(=O)O C4H6F3NO3
N -0.768 1.253 -1.975
C -0.224 -0.022 -1.568
C 0.328 -0.058 -0.141
O -0.769 0.229 0.729
C -0.442 0.826 1.885
F -1.528 0.923 2.624
F 0.048 2.057 1.695
F 0.486 0.149 2.566
C 0.951 -1.412 0.126
O 2.064 -1.685 -0.237
O 0.120 -2.274 0.722
H -0.058 1.973 -1.971
H -1.501 1.544 -1.343
H 0.583 -0.307 -2.242
H -1.005 -0.779 -1.645
H 1.110 0.692 -0.027
H 0.602 -3.107 0.804

Rotational constants (GHz): 1.347, 0.923, 0.669

CS(=O)(=O)CC(=O)NCBr, C4H8BrNO3S

18
CS(=O)(=O)CC(=O)NCBr C4H8BrNO3S
C -0.053 1.232 -1.756
S -1.199 1.359 -0.425
O -2.077 0.218 -0.475
O -1.749 2.678 -0.401
C -0.183 1.169 1.028
C 0.672 -0.086 1.030
O 1.874 -0.029 1.179
N -0.012 -1.259 0.871
C 0.702 -2.459 0.660
Br 1.249 -2.688 -1.226
H 0.670 2.040 -1.679
H 0.430 0.257 -1.726
H -0.644 1.333 -2.664
H 0.466 2.036 1.111
H -0.902 1.164 1.848
H -0.961 -1.190 0.526
H 1.626 -2.452 1.221
H 0.089 -3.323 0.879

Rotational constants (GHz): 1.531, 0.435, 0.393